Computed isomers (isolated molecules, 298.15 K):

**C5H7NO (±0.17 kcal/mol)**

| isomer | enthalpy above the lowest of these (kcal/mol) |
| --- | --- |
| C=C/N=C\C=C/O | 12.2 |
| C=C/N=C\C=C\O | 11.5 |
| C=C/N=C/C=C/O | 7.7 |
| C=C/N=C/C=C\O | 0.0 |

**C10H11N3 (±0.2 kcal/mol)**

| isomer | enthalpy above the lowest of these (kcal/mol) |
| --- | --- |
| N#CC[N@]1C[C@@H]1c1ccc(N)cc1 | 2.2 |
| N#CC[N@]1C[C@H]1c1ccc(N)cc1 | 0.0 |

**C6H9N5OS (±0.2 kcal/mol)**

| isomer | enthalpy above the lowest of these (kcal/mol) |
| --- | --- |
| CN/C(=N/O)c1cnc(SC)nn1 | 1.9 |
| CN/C(=N\O)c1cnc(SC)nn1 | 0.0 |

**C10H17NO2 (±0.6 kcal/mol)**

| isomer | enthalpy above the lowest of these (kcal/mol) |
| --- | --- |
| CN(/C=C/C1CCC1)CCC(=O)O | 10.6 |
| CN(/C=C/CC(=O)O)CC1CCC1 | 10.9 |
| CC(=O)OCN(C)/C=C/C1CCC1 | 14.0 |
| C=C[C@H](N/C=C\C(=O)OC)C(C)C | 0.0 |

**C14H15ClO2 (±0.3 kcal/mol)**

| isomer | enthalpy above the lowest of these (kcal/mol) |
| --- | --- |
| C=C(CO/C=C/CC(C)=O)c1ccc(Cl)cc1 | 3.2 |
| C=C(CO/C=C\CC(C)=O)c1ccc(Cl)cc1 | 0.0 |

**C9H11BO2 (±0.2 kcal/mol)**

| isomer | enthalpy above the lowest of these (kcal/mol) |
| --- | --- |
| Cc1cccc(/C=C/B(O)O)c1 | 0.0 |
| Cc1cccc(/C=C\B(O)O)c1 | 1.9 |